**Calculated bonds broken and formed (gas phase, 298.15 K, bond dissociation enthalpies in kJ/mol, ±2 kJ/mol)**

NCc1cc(=O)cco1 + N → Nc1cc(=O)cco1 + CN: ΔH 15 kJ/mol
  broken: C-C in NCc1cc(=O)cco1 413, N-H in N 449
  formed: C-N in Nc1cc(=O)cco1 459, C-H in CN 388

C=C(C=CC)C(C)C + O → C=C(C=CCO)C(C)C + [H][H]: ΔH 94 kJ/mol
  broken: C-H in C=C(C=CC)C(C)C 346, O-H in O 496
  formed: C-O in C=C(C=CCO)C(C)C 313, H-H in [H][H] 435

C=CCC=CF + F → FF + C=CCC=C: ΔH 464 kJ/mol
  broken: F-C in C=CCC=CF 519, F-H in F 570
  formed: F-F in FF 160, C-H in C=CCC=C 465